Computed reaction thermochemistry (gas phase, 298.15 K, ±2 kJ/mol):

reaction,type,reaction enthalpy (kJ/mol),ΔG (kJ/mol),log10 K
CCC (propane) + CCCCCC (hexane) -> CCCCC(C)CC + C (methane),reverse of the exchange of groups with methane,-14,-8,1.5
CCC(C)CC(Cl)CC + Cl (hydrogen chloride) -> CCCCC(C)CC + ClCl (chlorine),reverse of the chlorination of a saturated carbon,137,132,-23.1